**Bond lengths and angles (computed, isolated molecules, atoms numbered as in the SMILES, hydrogens last)**

CC(=O)Oc1ccnc(C2CC2)c1:

bond: length (Å)
C1-C2: 1.497
C2=O3: 1.197
C2-O4: 1.367
O4-C5: 1.384
C5:C6: 1.386
C6:C7: 1.389
C7:N8: 1.333
N8:C9: 1.338
C9-C10: 1.479
C10-C11: 1.510
C11-C12: 1.492
C9:C13: 1.395
C13:C5: 1.383
C12-C10: 1.509

angle: value (degrees)
C1-C2-O3: 126.3
C1-C2-O4: 109.5
O3-C2-O4: 124.1
C2-O4-C5: 119.8
O4-C5-C6: 123.4
O4-C5-C13: 116.4
C6-C5-C13: 120.0
C5-C6-C7: 116.7
C6-C7-N8: 124.7
C7-N8-C9: 117.7
N8-C9-C10: 117.4
N8-C9-C13: 122.3
C10-C9-C13: 120.3
C9-C10-C11: 118.7

C=C(C)C(=O)CC(=O)OC(F)(F)F:

bond: length (Å)
C1=C2: 1.338
C2-C3: 1.497
C2-C4: 1.487
C4=O5: 1.212
C4-C6: 1.526
C6-C7: 1.499
C7=O8: 1.189
C7-O9: 1.383
O9-C10: 1.370
C10-F11: 1.321
C10-F12: 1.319
C10-F13: 1.324

angle: value (degrees)
C1-C2-C3: 123.5
C1-C2-C4: 121.1
C3-C2-C4: 115.4
C2-C4-O5: 120.8
C2-C4-C6: 118.9
O5-C4-C6: 120.2
C4-C6-C7: 109.6
C6-C7-O8: 126.8
C6-C7-O9: 109.1
O8-C7-O9: 124.1
C7-O9-C10: 117.9
O9-C10-F11: 106.5
O9-C10-F12: 112.2
O9-C10-F13: 111.8

C[Si](C)(C)[C@@H]1C[C@@H]1[Si](C)(C)C:

bond: length (Å)
C1-Si2: 1.870
Si2-C3: 1.871
Si2-C4: 1.871
Si2-C5: 1.867
C5-C6: 1.511
C6-C7: 1.507
C7-Si8: 1.860
Si8-C9: 1.871
Si8-C10: 1.871
Si8-C11: 1.870
C7-C5: 1.530

angle: value (degrees)
C1-Si2-C3: 110.4
C1-Si2-C4: 107.8
C1-Si2-C5: 111.8
C3-Si2-C4: 108.2
C3-Si2-C5: 112.5
C4-Si2-C5: 105.8
Si2-C5-C6: 123.0
Si2-C5-C7: 130.2
C6-C5-C7: 59.4
C5-C6-C7: 60.9
C6-C7-Si8: 123.7
C6-C7-C5: 59.7
Si8-C7-C5: 130.6
C7-Si8-C9: 106.2

C[Si](C)(C)[C@@H]1C[C@H]1[Si](C)(C)C:

bond: length (Å)
C1-Si2: 1.869
Si2-C3: 1.869
Si2-C4: 1.870
Si2-C5: 1.856
C5-C6: 1.507
C6-C7: 1.507
C7-Si8: 1.856
Si8-C9: 1.869
Si8-C10: 1.869
Si8-C11: 1.870
C7-C5: 1.529

angle: value (degrees)
C1-Si2-C3: 109.7
C1-Si2-C4: 109.4
C1-Si2-C5: 109.4
C3-Si2-C4: 109.7
C3-Si2-C5: 109.1
C4-Si2-C5: 109.6
Si2-C5-C6: 121.3
Si2-C5-C7: 120.6
C6-C5-C7: 59.5
C5-C6-C7: 61.0
C6-C7-Si8: 121.4
C6-C7-C5: 59.5
Si8-C7-C5: 120.6
C7-Si8-C9: 109.1

C[Si](C)(C)C[Si](C)(C)c1nnc2c(n1)CCC2:

bond: length (Å)
C1-Si2: 1.868
Si2-C3: 1.871
Si2-C4: 1.873
Si2-C5: 1.876
C5-Si6: 1.866
Si6-C7: 1.860
Si6-C8: 1.864
Si6-C9: 1.895
C9:N10: 1.333
N10:N11: 1.351
N11:C12: 1.314
C12:C13: 1.407
C13:N14: 1.310
C13-C15: 1.499
C15-C16: 1.542
C16-C17: 1.543
N14:C9: 1.367
C17-C12: 1.500

angle: value (degrees)
C1-Si2-C3: 109.4
C1-Si2-C4: 108.8
C1-Si2-C5: 111.4
C3-Si2-C4: 108.5
C3-Si2-C5: 108.1
C4-Si2-C5: 110.6
Si2-C5-Si6: 119.7
C5-Si6-C7: 112.2
C5-Si6-C8: 110.6
C5-Si6-C9: 106.7
C7-Si6-C8: 110.7
C7-Si6-C9: 109.0
C8-Si6-C9: 107.4
Si6-C9-N10: 117.5

CO[C@@H]1CCC[C@H]1C(=O)c1ccc2ccnnc2c1:

bond: length (Å)
C1-O2: 1.412
O2-C3: 1.414
C3-C4: 1.536
C4-C5: 1.526
C5-C6: 1.527
C6-C7: 1.531
C7-C8: 1.517
C8=O9: 1.215
C8-C10: 1.499
C10:C11: 1.424
C11:C12: 1.365
C12:C13: 1.419
C13:C14: 1.403
C14:C15: 1.370
C15:N16: 1.360
N16:N17: 1.300
N17:C18: 1.365
C18:C19: 1.418
C7-C3: 1.554
C19:C10: 1.373
C18:C13: 1.411

angle: value (degrees)
C1-O2-C3: 112.4
O2-C3-C4: 113.8
O2-C3-C7: 108.3
C4-C3-C7: 105.6
C3-C4-C5: 104.4
C4-C5-C6: 102.6
C5-C6-C7: 103.8
C6-C7-C8: 112.1
C6-C7-C3: 105.7
C8-C7-C3: 110.2
C7-C8-O9: 121.8
C7-C8-C10: 118.6
O9-C8-C10: 119.6
C8-C10-C11: 117.5